# Conformers of C=C[C@H]1CCC(=O)[C@H](CO)C1, computed (gas phase, atoms numbered as in the SMILES, hydrogens last, ±0.4 kJ/mol)

conformer,shape,relative energy (kJ/mol)
1,C1-C2-C3-C4 -135°; C6-C8-C9-O10 -61°; C8-C9-O10-H23 68°; hydrogen bond O10-H···O7 2.15 Å,0.00
2,C1-C2-C3-C4 13°; C6-C8-C9-O10 62°; C8-C9-O10-H23 -66°; hydrogen bond O10-H···O7 2.13 Å,0.01
3,C1-C2-C3-C4 11°; C6-C8-C9-O10 -62°; C8-C9-O10-H23 67°; hydrogen bond O10-H···O7 2.14 Å,0.10
4,C1-C2-C3-C4 118°; C6-C8-C9-O10 62°; C8-C9-O10-H23 -66°; hydrogen bond O10-H···O7 2.13 Å,1.21
5,C1-C2-C3-C4 -138°; C6-C8-C9-O10 176°; C8-C9-O10-H23 -81°,12.69